Relaxed molecules: calculated positions (nm); atoms in the order of the SMILES, hydrogens last

# NC(=O)c1cccc(Cl)c1

atom  x (nm)   y (nm)   z (nm)
N1    -0.1007  0.2510   0.0628
C2    0.0165   0.1824   0.0774
O3    0.1135   0.2311   0.1320
C4    0.0179   0.0423   0.0246
C5    0.1419   -0.0159  -0.0004
C6    0.1493   -0.1454  -0.0498
C7    0.0332   -0.2184  -0.0734
C8    -0.0897  -0.1600  -0.0466
Cl9   -0.2347  -0.2505  -0.0732
C10   -0.0989  -0.0302  0.0021
H11   -0.0980  0.3483   0.0874
H12   -0.1678  0.2224   -0.0060
H13   0.2309   0.0420   0.0197
H14   0.2453   -0.1903  -0.0699
H15   0.0375   -0.3193  -0.1114
H16   -0.1963  0.0106   0.0249

Double bond: C2=O3
Aromatic bonds: C4:C5, C4:C10, C5:C6, C6:C7, C7:C8, C8:C10

Angles: N1–C2–O3 122°, N1–C2–C4 116°, O3–C2–C4 122°, C2–C4–C5 118°, C2–C4–C10 122°, C5–C4–C10 120°, C4–C5–C6 120°, C5–C6–C7 120°, C6–C7–C8 119°, C7–C8–Cl9 120°, C7–C8–C10 121°, Cl9–C8–C10 119°, C4–C10–C8 119°

# CC(=O)OCC(=O)/N=C\Cc1ccccc1

atom  x (nm)   y (nm)   z (nm)
C1    -0.2109  -0.1995  0.3665
C2    -0.1854  -0.2021  0.2192
O3    -0.0786  -0.2191  0.1664
O4    -0.2989  -0.1807  0.1494
C5    -0.2786  -0.1678  0.0099
C6    -0.2031  -0.0402  -0.0227
O7    -0.1874  0.0493   0.0567
N8    -0.1665  -0.0331  -0.1571
C9    -0.0447  -0.0368  -0.1932
C10   0.0759   -0.0534  -0.1053
C11   0.1575   0.0740   -0.1061
C12   0.2814   0.0796   -0.1695
C13   0.3550   0.1977   -0.1706
C14   0.3049   0.3113   -0.1082
C15   0.1812   0.3063   -0.0448
C16   0.1075   0.1886   -0.0440
H17   -0.3065  -0.2455  0.3899
H18   -0.2147  -0.0953  0.3981
H19   -0.1298  -0.2497  0.4182
H20   -0.2242  -0.2533  -0.0301
H21   -0.3773  -0.1634  -0.0354
H22   -0.0251  -0.0251  -0.2996
H23   0.0461   -0.0803  -0.0040
H24   0.1362   -0.1348  -0.1457
H25   0.3208   -0.0090  -0.2176
H26   0.4511   0.2007   -0.2200
H27   0.3619   0.4031   -0.1089
H28   0.1417   0.3944   0.0039
H29   0.0109   0.1845   0.0049

Double bonds: C2=O3, C6=O7, N8=C9
Aromatic bonds: C11:C12, C11:C16, C12:C13, C13:C14, C14:C15, C15:C16

Angles: C1–C2–O3 126°, C1–C2–O4 111°, O3–C2–O4 123°, C2–O4–C5 114°, O4–C5–C6 111°, C5–C6–O7 123°, C5–C6–N8 112°, O7–C6–N8 124°, C6–N8–C9 122°, N8–C9–C10 127°, C9–C10–C11 110°, C10–C11–C12 121°, C10–C11–C16 120°, C12–C11–C16 119°, C11–C12–C13 121°, C12–C13–C14 120°, C13–C14–C15 120°, C14–C15–C16 120°, C11–C16–C15 120°

# O=C/C=N/Cc1ccco1

atom  x (nm)   y (nm)   z (nm)
O1    -0.1214  -0.4310  0.0467
C2    -0.1394  -0.3218  -0.0019
C3    -0.0279  -0.2281  -0.0310
N4    -0.0561  -0.1165  -0.0846
C5    0.0554   -0.0258  -0.1102
C6    0.0444   0.0942   -0.0236
C7    0.0155   0.2245   -0.0475
C8    0.0194   0.2905   0.0797
C9    0.0502   0.1948   0.1703
O10   0.0661   0.0743   0.1094
H11   -0.2394  -0.2843  -0.0282
H12   0.0729   -0.2606  -0.0046
H13   0.1519   -0.0750  -0.0943
H14   0.0490   0.0067   -0.2139
H15   -0.0065  0.2678   -0.1434
H16   0.0016   0.3945   0.1002
H17   0.0640   0.1957   0.2768

Double bonds: O1=C2, C3=N4
Aromatic bonds: C6:C7, C6:O10, C7:C8, C8:C9, C9:O10

Angles: O1–C2–C3 122°, C2–C3–N4 118°, C3–N4–C5 117°, N4–C5–C6 110°, C5–C6–C7 134°, C5–C6–O10 116°, C7–C6–O10 110°, C6–C7–C8 106°, C7–C8–C9 106°, C8–C9–O10 111°, C6–O10–C9 107°

# CSCC(=O)/C=C\[Si](C)(C)C

atom  x (nm)   y (nm)   z (nm)
C1    -0.0410  -0.0377  0.3735
S2    0.0263   0.1292   0.3668
C3    0.1643   0.1010   0.2531
C4    0.1083   0.0591   0.1196
O5    0.1121   -0.0575  0.0847
C6    0.0435   0.1641   0.0377
C7    -0.0148  0.1384   -0.0806
Si8   -0.0375  -0.0250  -0.1728
C9    0.1249   -0.0989  -0.2270
C10   -0.1427  -0.1452  -0.0764
C11   -0.1325  0.0245   -0.3264
H12   -0.1257  -0.0338  0.4415
H13   0.0332   -0.1074  0.4121
H14   -0.0749  -0.0707  0.2755
H15   0.2306   0.0239   0.2915
H16   0.2168   0.1962   0.2461
H17   0.0456   0.2646   0.0785
H18   -0.0574  0.2254   -0.1301
H19   0.1834   -0.0264  -0.2837
H20   0.1841   -0.1325  -0.1422
H21   0.1061   -0.1844  -0.2923
H22   -0.2355  -0.0979  -0.0437
H23   -0.1694  -0.2297  -0.1401
H24   -0.0903  -0.1832  0.0110
H25   -0.2279  0.0713   -0.3008
H26   -0.1541  -0.0624  -0.3888
H27   -0.0759  0.0955   -0.3870

Double bonds: C4=O5, C6=C7

Angles: C1–S2–C3 99°, S2–C3–C4 108°, C3–C4–O5 121°, C3–C4–C6 117°, O5–C4–C6 122°, C4–C6–C7 123°, C6–C7–Si8 130°, C7–Si8–C9 112°, C7–Si8–C10 112°, C7–Si8–C11 103°, C9–Si8–C10 113°, C9–Si8–C11 108°, C10–Si8–C11 108°

# C=C(CO/C=C/c1cccs1)OC(C)=O

atom  x (nm)   y (nm)   z (nm)
C1    0.1998   -0.1567  0.0930
C2    0.2145   -0.0282  0.0656
C3    0.1548   0.0878   0.1397
O4    0.0656   0.0485   0.2414
C5    -0.0619  0.0192   0.2038
C6    -0.1093  0.0103   0.0789
C7    -0.2477  -0.0198  0.0471
C8    -0.2985  -0.0415  -0.0784
C9    -0.4379  -0.0697  -0.0786
C10   -0.4913  -0.0689  0.0468
S11   -0.3726  -0.0332  0.1657
O12   0.3024   0.0123   -0.0358
C13   0.2452   0.0554   -0.1512
C14   0.3498   0.1003   -0.2484
O15   0.1265   0.0571   -0.1694
H16   0.2501   -0.2317  0.0340
H17   0.1364   -0.1869  0.1747
H18   0.1056   0.1553   0.0692
H19   0.2350   0.1425   0.1892
H20   -0.1235  0.0026   0.2911
H21   -0.0440  0.0228   -0.0066
H22   -0.2370  -0.0372  -0.1670
H23   -0.4956  -0.0896  -0.1676
H24   -0.5933  -0.0867  0.0762
H25   0.3943   0.1929   -0.2124
H26   0.4288   0.0261   -0.2554
H27   0.3039   0.1170   -0.3452

Double bonds: C1=C2, C5=C6, C13=O15
Aromatic bonds: C7:C8, C7:S11, C8:C9, C9:C10, C10:S11

Angles: C1–C2–C3 127°, C1–C2–O12 120°, C3–C2–O12 113°, C2–C3–O4 113°, C3–O4–C5 117°, O4–C5–C6 127°, C5–C6–C7 124°, C6–C7–C8 126°, C6–C7–S11 124°, C8–C7–S11 110°, C7–C8–C9 113°, C8–C9–C10 112°, C9–C10–S11 112°, C7–S11–C10 92°, C2–O12–C13 116°, O12–C13–C14 111°, O12–C13–O15 123°, C14–C13–O15 126°

# O=[N+]([O-])/C=N/C[N+](=O)[O-]

atom  x (nm)   y (nm)   z (nm)
O1    -0.1530  0.2384   0.1622
N2    -0.0541  0.1661   0.1674
O3    0.0399   0.1764   0.2431
C4    -0.0556  0.0558   0.0681
N5    0.0417   -0.0227  0.0646
C6    0.0362   -0.1260  -0.0356
N7    0.0742   -0.0703  -0.1712
O8    0.0302   0.0390   -0.2014
O9    0.1420   -0.1429  -0.2413
H10   -0.1463  0.0583   0.0085
H11   -0.0634  -0.1680  -0.0498
H12   0.1084   -0.2038  -0.0146

Double bonds: O1=N2, C4=N5, N7=O8

Angles: O1–N2–O3 127°, O1–N2–C4 114°, O3–N2–C4 119°, N2–C4–N5 119°, C4–N5–C6 116°, N5–C6–N7 110°, C6–N7–O8 118°, C6–N7–O9 116°, O8–N7–O9 127°

# C=C/C=C(\C(=O)CC#N)C1CC1

atom  x (nm)   y (nm)   z (nm)
C1    -0.0256  0.1273   0.3599
C2    -0.0715  0.0841   0.2416
C3    0.0200   0.0499   0.1345
C4    -0.0088  0.0053   0.0102
C5    -0.1486  -0.0178  -0.0347
O6    -0.2415  -0.0401  0.0398
C7    -0.1749  -0.0173  -0.1859
C8    -0.1336  0.1074   -0.2496
N9    -0.1003  0.2068   -0.2982
C10   0.0996   -0.0204  -0.0891
C11   0.1298   -0.1623  -0.1309
C12   0.2275   -0.0858  -0.0462
H13   -0.0930  0.1540   0.4398
H14   0.0807   0.1365   0.3789
H15   -0.1774  0.0739   0.2242
H16   0.1252   0.0653   0.1569
H17   -0.1199  -0.0994  -0.2321
H18   -0.2814  -0.0327  -0.2005
H19   0.1093   0.0538   -0.1674
H20   0.0741   -0.2410  -0.0820
H21   0.1549   -0.1807  -0.2342
H22   0.3189   -0.0518  -0.0922
H23   0.2366   -0.1152  0.0573

Double bonds: C1=C2, C3=C4, C5=O6
Triple bond: C8#N9

Angles: C1–C2–C3 121°, C2–C3–C4 129°, C3–C4–C5 122°, C3–C4–C10 121°, C5–C4–C10 117°, C4–C5–O6 124°, C4–C5–C7 117°, O6–C5–C7 118°, C5–C7–C8 113°, C7–C8–N9 179°, C4–C10–C11 119°, C4–C10–C12 120°, C11–C10–C12 60°, C10–C11–C12 60°, C10–C12–C11 60°

# C=C(C)COC(=O)/C=C\Br

atom  x (nm)   y (nm)   z (nm)
C1    -0.1475  -0.2713  0.0175
C2    -0.0836  -0.1661  0.0689
C3    0.0100   -0.1758  0.1854
C4    -0.1066  -0.0293  0.0131
O5    0.0211   0.0228   -0.0290
C6    0.0176   0.1501   -0.0729
O7    -0.0826  0.2166   -0.0773
C8    0.1534   0.1918   -0.1134
C9    0.1884   0.3107   -0.1625
Br10  0.0763   0.4568   -0.1934
H11   -0.1351  -0.3702  0.0592
H12   -0.2141  -0.2606  -0.0671
H13   -0.0254  -0.1138  0.2680
H14   0.1090   -0.1395  0.1581
H15   0.0187   -0.2784  0.2204
H16   -0.1742  -0.0310  -0.0721
H17   -0.1476  0.0381   0.0883
H18   0.2312   0.1177   -0.1019
H19   0.2909   0.3313   -0.1892

Double bonds: C1=C2, C6=O7, C8=C9

Angles: C1–C2–C3 123°, C1–C2–C4 120°, C3–C2–C4 116°, C2–C4–O5 108°, C4–O5–C6 114°, O5–C6–O7 124°, O5–C6–C8 109°, O7–C6–C8 127°, C6–C8–C9 126°, C8–C9–Br10 127°